**Conformers, computed (isolated molecules, atoms numbered as in the SMILES, hydrogens last, ±0.004 eV)**

**CCC(C)(C)C(C)(C)c1cc(C[C@H](N)O)n[nH]1**

| conformer | shape | energy above the lowest (eV) |
| --- | --- | --- |
| 1 | C1-C2-C3-C4 -175°; C2-C3-C6-C7 160°; C3-C6-C9-C10 -106°; C10-C11-C12-C13 -123°; C11-C12-C13-N14 61°; hydrogen bond O15-H···N16 2.05 Å | 0.000 |
| 2 | C1-C2-C3-C4 180°; C2-C3-C6-C7 47°; C3-C6-C9-C10 -67°; C10-C11-C12-C13 -127°; C11-C12-C13-N14 60°; hydrogen bond O15-H···N16 2.05 Å | 0.008 |
| 3 | C1-C2-C3-C4 -65°; C2-C3-C6-C7 167°; C3-C6-C9-C10 -68°; C10-C11-C12-C13 118°; C11-C12-C13-N14 -174°; hydrogen bond O15-H···N16 2.02 Å | 0.019 |
| 4 | C1-C2-C3-C4 -47°; C2-C3-C6-C7 -167°; C3-C6-C9-C10 -84°; C10-C11-C12-C13 62°; C11-C12-C13-N14 -72° | 0.057 |
| 5 | C1-C2-C3-C4 -178°; C2-C3-C6-C7 -80°; C3-C6-C9-C10 -100°; C10-C11-C12-C13 -103°; C11-C12-C13-N14 -71°; hydrogen bond N14-H···N16 2.27 Å | 0.080 |

**O=C(NC[N+](=O)[O-])OCc1ccccc1**

| conformer | shape | energy above the lowest (eV) |
| --- | --- | --- |
| 1 | O1-C2-N3-C4 -15°; C2-N3-C4-N5 -78°; N3-C4-N5-O6 177°; O1-C2-O8-C9 -4°; C2-O8-C9-C10 -88° | 0.000 |
| 2 | O1-C2-N3-C4 15°; C2-N3-C4-N5 76°; N3-C4-N5-O6 -176°; O1-C2-O8-C9 -4°; C2-O8-C9-C10 -87° | 0.003 |
| 3 | O1-C2-N3-C4 -15°; C2-N3-C4-N5 -76°; N3-C4-N5-O6 -4°; O1-C2-O8-C9 1°; C2-O8-C9-C10 178° | 0.029 |
| 4 | O1-C2-N3-C4 -16°; C2-N3-C4-N5 -77°; N3-C4-N5-O6 -2°; O1-C2-O8-C9 0°; C2-O8-C9-C10 178° | 0.039 |

**CC(=O)NCNC(=O)[C@H](CS)S(C)(=O)=O**

| conformer | shape | energy above the lowest (eV) |
| --- | --- | --- |
| 1 | C1-C2-N4-C5 -166°; C2-N4-C5-N6 62°; N4-C5-N6-C7 78°; C5-N6-C7-O8 16°; N6-C7-C9-C10 -137° | 0.000 |
| 2 | C1-C2-N4-C5 168°; C2-N4-C5-N6 -62°; N4-C5-N6-C7 -71°; C5-N6-C7-O8 -11°; N6-C7-C9-C10 -128° | 0.054 |
| 3 | C1-C2-N4-C5 172°; C2-N4-C5-N6 -68°; N4-C5-N6-C7 -75°; C5-N6-C7-O8 -3°; N6-C7-C9-C10 -143° | 0.061 |
| 4 | C1-C2-N4-C5 174°; C2-N4-C5-N6 -60°; N4-C5-N6-C7 -73°; C5-N6-C7-O8 -17°; N6-C7-C9-C10 -64° | 0.166 |
| 5 | C1-C2-N4-C5 175°; C2-N4-C5-N6 -89°; N4-C5-N6-C7 105°; C5-N6-C7-O8 174°; N6-C7-C9-C10 -141° | 0.167 |

**C[C@H]1CS[C@@H](F)[C@](N)(O[C@H]2COCO2)[C@@H]1CO**

| conformer | shape | energy above the lowest (eV) |
| --- | --- | --- |
| 1 | C5-C7-N8-H25 -47°; C5-C7-O9-C10 94°; C7-O9-C10-C11 -176°; C7-C15-C16-O17 67°; C15-C16-O17-H35 -56°; C1 on C2 equatorial; F6 on C5 axial; N8 on C7 equatorial; O9 on C7 axial; C16 on C15 equatorial; hydrogen bond O17-H···N8 1.97 Å | 0.000 |
| 2 | C5-C7-N8-H25 -168°; C5-C7-O9-C10 -170°; C7-O9-C10-C11 -177°; C7-C15-C16-O17 161°; C15-C16-O17-H35 72°; hydrogen bond N8-H···O14 2.23 Å | 0.261 |
| 3 | C5-C7-N8-H25 -46°; C5-C7-O9-C10 52°; C7-O9-C10-C11 161°; C7-C15-C16-O17 -62°; C15-C16-O17-H35 -177° | 0.305 |
| 4 | C5-C7-N8-H25 14°; C5-C7-O9-C10 61°; C7-O9-C10-C11 158°; C7-C15-C16-O17 -79°; C15-C16-O17-H35 55°; hydrogen bond O17-H···O9 1.94 Å | 0.320 |
| 5 | C5-C7-N8-H25 -176°; C5-C7-O9-C10 55°; C7-O9-C10-C11 160°; C7-C15-C16-O17 -80°; C15-C16-O17-H35 55°; hydrogen bond O17-H···O9 1.95 Å | 0.335 |